Isomers, computed (gas phase, 298.15 K, from a machine-learned potential, ±0.013 eV):

C8H9NO3

| isomer | enthalpy above the lowest of these (eV) |
| --- | --- |
| CC#C[C@@H]1C(=O)NC(=O)[C@H]1OC | 0.000 |
| CC#C[C@@H]1C(=O)NC(=O)[C@@H]1OC | 0.070 |

C5H10N2O

| isomer | enthalpy above the lowest of these (eV) |
| --- | --- |
| CCC(=N)CC(N)=O | 0.000 |
| CCCC(=N)C(N)=O | 0.009 |
| CC(=O)CCC(=N)N | 0.233 |
| C=CC[C@@H](N)C(N)=O | 0.374 |
| C[C@@](N)(C#N)CCO | 0.739 |
| N#C[C@@H](N)CCCO | 0.885 |
| COC[C@@](C)(N)C#N | 1.181 |
| COC[C@@H](N)CC#N | 1.190 |
| CN(C)C[C@@H](O)C#N | 1.397 |
| C=C(C)C/C(N)=N/O | 1.977 |
| N=C(CCN)[C@@H]1CO1 | 2.045 |
| NC/C(=N\O)C1CC1 | 2.938 |

C14H16ClN5O4

| isomer | enthalpy above the lowest of these (eV) |
| --- | --- |
| NC(=O)[C@@H]1CCN[C@](O)(/C=N/COc2ccc(Cl)c3nnoc23)C1 | 0.000 |
| NC(=O)[C@@H]1CCN[C@@](O)(/C=N/COc2ccc(Cl)c3nnoc23)C1 | 0.145 |
| NC(=O)[C@@H]1CCN[C@](O)(/C=N\COc2ccc(Cl)c3nnoc23)C1 | 0.289 |
| NC(=O)[C@@H]1CCN[C@@](O)(/C=N\COc2ccc(Cl)c3nnoc23)C1 | 0.432 |

C14H16N2

| isomer | enthalpy above the lowest of these (eV) |
| --- | --- |
| C=C(C)CN(C)/C=C/c1ccc(C#N)cc1 | 0.000 |
| C=C(C)CN(C)/C=C\c1ccc(C#N)cc1 | 0.192 |

C9H17NO2

| isomer | enthalpy above the lowest of these (eV) |
| --- | --- |
| CO[C@@H]1C[C@H]2CCNC[C@@H]2CO1 | 0.000 |
| CO[C@@H]1C[C@@H]2CCNC[C@H]2CO1 | 0.036 |
| CO[C@@H]1C[C@@H]2CCNC[C@@H]2CO1 | 0.109 |
| CO[C@@H]1C[C@H]2CCNC[C@H]2CO1 | 0.283 |

C4H9N3OS

| isomer | enthalpy above the lowest of these (eV) |
| --- | --- |
| CCNC(=S)NC(N)=O | 0.000 |
| CC(=O)CNC(=S)NN | 1.856 |
| CN(C)NC(=S)NC=O | 2.038 |
| NCNC(=S)N[C@@H]1CO1 | 2.364 |